## Computed conformers (isolated molecules, atoms numbered as in the SMILES, hydrogens last, from a machine-learned potential, ±0.4 kJ/mol)

### CC(=O)[C@H]1CSc2c1cc(Cl)c(F)c2O

| conformer | shape | ΔE (kJ/mol) |
| --- | --- | --- |
| 1 | C1-C2-C4-C5 -59°; C12-C14-O15-H23 0° | 0.0 |
| 2 | C1-C2-C4-C5 76°; C12-C14-O15-H23 0° | 5.1 |
| 3 | C1-C2-C4-C5 -167°; C12-C14-O15-H23 169° | 5.3 |
| 4 | C1-C2-C4-C5 -65°; C12-C14-O15-H23 169° | 8.9 |
| 5 | C1-C2-C4-C5 -50°; C12-C14-O15-H23 -169° | 10.2 |

### CN(C)C/C=C\C(=O)CC(F)(F)F

| conformer | shape | ΔE (kJ/mol) |
| --- | --- | --- |
| 1 | C1-N2-C4-C5 71°; N2-C4-C5-C6 -164°; C5-C6-C7-O8 -13°; C6-C7-C9-C10 -66°; C7-C9-C10-F11 -52° | 0.0 |
| 2 | C1-N2-C4-C5 72°; N2-C4-C5-C6 -166°; C5-C6-C7-O8 -9°; C6-C7-C9-C10 77°; C7-C9-C10-F11 176° | 0.7 |
| 3 | C1-N2-C4-C5 -167°; N2-C4-C5-C6 -171°; C5-C6-C7-O8 -6°; C6-C7-C9-C10 74°; C7-C9-C10-F11 174° | 0.8 |
| 4 | C1-N2-C4-C5 167°; N2-C4-C5-C6 162°; C5-C6-C7-O8 11°; C6-C7-C9-C10 179°; C7-C9-C10-F11 -61° | 2.3 |

### COC(C)(Cc1ccc([N+](=O)[O-])cc1)OC

| conformer | shape | ΔE (kJ/mol) |
| --- | --- | --- |
| 1 | C1-O2-C3-C4 -54°; O2-C3-C5-C6 72°; C3-C5-C6-C7 -74°; C8-C9-N10-O11 -180°; O2-C3-O15-C16 58° | 0.0 |
| 2 | C1-O2-C3-C4 -57°; O2-C3-C5-C6 174°; C3-C5-C6-C7 -114°; C8-C9-N10-O11 -180°; O2-C3-O15-C16 52° | 3.1 |
| 3 | C1-O2-C3-C4 -56°; O2-C3-C5-C6 176°; C3-C5-C6-C7 -103°; C8-C9-N10-O11 -180°; O2-C3-O15-C16 48° | 7.8 |
| 4 | C1-O2-C3-C4 -174°; O2-C3-C5-C6 -69°; C3-C5-C6-C7 -67°; C8-C9-N10-O11 -179°; O2-C3-O15-C16 -60° | 9.6 |
| 5 | C1-O2-C3-C4 45°; O2-C3-C5-C6 179°; C3-C5-C6-C7 -103°; C8-C9-N10-O11 0°; O2-C3-O15-C16 -65° | 13.5 |